Conformers, calculated (gas phase, atoms numbered as in the SMILES, hydrogens last, from a machine-learned potential, ±0.004 eV):

O=C[C@H](/C=C/c1ccc([N+](=O)[O-])cc1)C1CCC1:

conformer: shape | ΔE (eV)
1: O1-C2-C3-C4 113°; C2-C3-C4-C5 113°; C4-C5-C6-C7 16°; C8-C9-N10-O11 -180°; C2-C3-C15-C16 -69° | 0.000
2: O1-C2-C3-C4 111°; C2-C3-C4-C5 113°; C4-C5-C6-C7 -11°; C8-C9-N10-O11 -1°; C2-C3-C15-C16 -68° | 0.001
3: O1-C2-C3-C4 11°; C2-C3-C4-C5 140°; C4-C5-C6-C7 -164°; C8-C9-N10-O11 2°; C2-C3-C15-C16 -178° | 0.023
4: O1-C2-C3-C4 116°; C2-C3-C4-C5 -26°; C4-C5-C6-C7 -166°; C8-C9-N10-O11 -178°; C2-C3-C15-C16 -173° | 0.035
5: O1-C2-C3-C4 -132°; C2-C3-C4-C5 124°; C4-C5-C6-C7 -163°; C8-C9-N10-O11 1°; C2-C3-C15-C16 -69° | 0.040

COC(=O)c1cscc1Br:

1: C1-O2-C3-O4 0°; O2-C3-C5-C6 1° | 0.000
2: C1-O2-C3-O4 0°; O2-C3-C5-C6 180° | 0.009

CS/C=C/C=C\O:

1: C1-S2-C3-C4 179°; C3-C4-C5-C6 -180°; C5-C6-O7-H15 0° | 0.000
2: C1-S2-C3-C4 -180°; C3-C4-C5-C6 -180°; C5-C6-O7-H15 -180° | 0.016
3: C1-S2-C3-C4 143°; C3-C4-C5-C6 -41°; C5-C6-O7-H15 -5° | 0.026
4: C1-S2-C3-C4 151°; C3-C4-C5-C6 4°; C5-C6-O7-H15 -180° | 0.073
5: C1-S2-C3-C4 -67°; C3-C4-C5-C6 -180°; C5-C6-O7-H15 -179° | 0.094